# Calculated proton affinities of COc1cccc(NC(=O)CC(=O)O)c1 (isolated molecules, 298.15 K, ±0.6 kcal/mol)

ion formed,atom,proton affinity (kcal/mol)
COc1cccc(NC(=[OH+])CC(=O)O)c1,O,215.3
C[OH+]c1cccc(NC(=O)CC(=O)O)c1,O,192.9